Conformers of N#CCCSCc1ccncc1 (calculated, gas phase, atoms numbered as in the SMILES, hydrogens last, ±0.4 kJ/mol)

| conformer | shape | energy above the lowest (kJ/mol) |
| --- | --- | --- |
| 1 | C2-C3-C4-S5 68°; C3-C4-S5-C6 -85°; C4-S5-C6-C7 -54°; S5-C6-C7-C8 -62° | 0.0 |
| 2 | C2-C3-C4-S5 -180°; C3-C4-S5-C6 92°; C4-S5-C6-C7 -61°; S5-C6-C7-C8 -70° | 5.5 |
| 3 | C2-C3-C4-S5 178°; C3-C4-S5-C6 71°; C4-S5-C6-C7 57°; S5-C6-C7-C8 65° | 5.5 |
| 4 | C2-C3-C4-S5 -61°; C3-C4-S5-C6 -66°; C4-S5-C6-C7 -55°; S5-C6-C7-C8 119° | 7.5 |
| 5 | C2-C3-C4-S5 60°; C3-C4-S5-C6 -95°; C4-S5-C6-C7 161°; S5-C6-C7-C8 -93° | 9.4 |